**Computed electron affinities of radicals (gas phase, 298.15 K, from a machine-learned potential, ±0.02 eV)**

| radical | anion | electron affinity (eV) |
| --- | --- | --- |
| COCNC(=O)[C](N)C#N | COCNC(=O)[C-](N)C#N | 2.051 |
| COCNC(=O)C([NH])C#N | COCNC(=O)C([NH-])C#N | 2.434 |
| COC[N]C(=O)C(N)C#N | COC[N-]C(=O)C(N)C#N | 3.648 |